**Geometry of NC(=O)[C@@H]1NCCCC[C@H]1N, C7H15N3O (computed, gas phase, Å, at the energy minimum)**

26
NC(=O)[C@@H]1NCCCC[C@H]1N C7H15N3O
N -0.343 -1.141 -2.978
C 0.550 -1.328 -1.986
O 1.463 -2.135 -2.047
C 0.366 -0.425 -0.759
N 1.225 -0.906 0.298
C 1.888 0.157 1.041
C 0.997 0.759 2.116
C -0.366 1.234 1.616
C -1.262 0.085 1.144
C -1.109 -0.310 -0.326
N -1.779 0.609 -1.260
H -1.083 -0.465 -2.854
H -0.256 -1.699 -3.807
H 0.681 0.582 -1.085
H 1.902 -1.525 -0.133
H 2.776 -0.264 1.512
H 2.227 0.958 0.365
H 0.833 0.010 2.894
H 1.528 1.595 2.577
H -0.235 1.977 0.820
H -0.865 1.759 2.431
H -1.063 -0.790 1.764
H -2.313 0.346 1.292
H -1.581 -1.286 -0.459
H -2.767 0.656 -1.043
H -1.414 1.547 -1.134

Rotational constants (GHz): 1.671, 0.908, 0.644